Geometry of CSc1cccc(NN)c1, C7H10N2S (calculated, gas phase, Å, at the energy minimum)

Rotational constants (GHz): 2.175, 0.701, 0.535

20
CSc1cccc(NN)c1 C7H10N2S
C 2.7286 -1.9681 -1.3487
S 2.1240 -0.2793 -1.4009
C 0.6671 -0.3580 -0.4184
C 0.2140 -1.5071 0.2185
C -0.9589 -1.4430 0.9728
C -1.6694 -0.2654 1.0972
C -1.2124 0.8949 0.4545
N -1.9739 2.0612 0.5528
N -1.3651 3.3147 0.3445
C -0.0462 0.8420 -0.2993
H 3.6323 -1.9741 -1.9529
H 2.9785 -2.2671 -0.3335
H 2.0072 -2.6582 -1.7799
H 0.7494 -2.4402 0.1418
H -1.3149 -2.3334 1.4724
H -2.5782 -0.2302 1.6833
H -2.5462 2.0900 1.3799
H -0.4060 3.3001 0.6786
H -1.3435 3.4988 -0.6489
H 0.3137 1.7224 -0.8136